Conformers, computed (gas phase, atoms numbered as in the SMILES, hydrogens last, machine-learned potential, ±0.1 kcal/mol)

**C=CCCc1ccc(N)cc1**

conformer,shape,relative energy (kcal/mol)
1,C1-C2-C3-C4 -119°; C2-C3-C4-C5 -63°; C3-C4-C5-C6 -77°; C7-C8-N9-H21 -156°,0.00
2,C1-C2-C3-C4 -117°; C2-C3-C4-C5 -179°; C3-C4-C5-C6 89°; C7-C8-N9-H21 27°,0.02
3,C1-C2-C3-C4 120°; C2-C3-C4-C5 179°; C3-C4-C5-C6 93°; C7-C8-N9-H21 -27°,0.04
4,C1-C2-C3-C4 -1°; C2-C3-C4-C5 180°; C3-C4-C5-C6 90°; C7-C8-N9-H21 156°,0.21
5,C1-C2-C3-C4 -114°; C2-C3-C4-C5 68°; C3-C4-C5-C6 -94°; C7-C8-N9-H21 -28°,0.23

**C=CCCc1ccc(OC)cc1**

conformer,shape,relative energy (kcal/mol)
1,C1-C2-C3-C4 -119°; C2-C3-C4-C5 -63°; C3-C4-C5-C6 -76°; C7-C8-O9-C10 -179°,0.00
2,C1-C2-C3-C4 -117°; C2-C3-C4-C5 -179°; C3-C4-C5-C6 -90°; C7-C8-O9-C10 0°,0.05
3,C1-C2-C3-C4 -118°; C2-C3-C4-C5 -179°; C3-C4-C5-C6 -88°; C7-C8-O9-C10 -179°,0.06
4,C1-C2-C3-C4 119°; C2-C3-C4-C5 62°; C3-C4-C5-C6 -101°; C7-C8-O9-C10 -179°,0.09
5,C1-C2-C3-C4 114°; C2-C3-C4-C5 -68°; C3-C4-C5-C6 95°; C7-C8-O9-C10 0°,0.18

**CC#CCCC**

conformer,shape,relative energy (kcal/mol)
1,C3-C4-C5-C6 63°,0.00
2,C3-C4-C5-C6 -179°,0.10

**CC#CCCC(C)=O**

conformer,shape,relative energy (kcal/mol)
1,C3-C4-C5-C6 180°; C4-C5-C6-C7 -179°,0.00
2,C3-C4-C5-C6 -64°; C4-C5-C6-C7 111°,0.77
3,C3-C4-C5-C6 -57°; C4-C5-C6-C7 -45°,1.10
4,C3-C4-C5-C6 179°; C4-C5-C6-C7 -95°,1.65